## Effects of one substituent, computed (gas phase, 298.15 K, ±0.5 kcal/mol)

### Bond dissociation enthalpy

| substituent | molecule | product | bond dissociation enthalpy (kcal/mol) |
| --- | --- | --- | --- |
| H | C=CCCNC(=O)CN | C=CCCNC(=O)C[NH] + [H] | 99.8 |
| tert-butyl | C=CCCNC(=O)C(N)C(C)(C)C | C=CCCNC(=O)C([NH])C(C)(C)C + [H] | 99.8 |
| methyl | C=CCCNC(=O)C(C)N | C=CCCNC(=O)C(C)[NH] + [H] | 100.3 |
| ethynyl | C#CC(N)C(=O)NCCC=C | C#CC([NH])C(=O)NCCC=C + [H] | 101.0 |
| cyclopropyl | C=CCCNC(=O)C(N)C1CC1 | C=CCCNC(=O)C([NH])C1CC1 + [H] | 101.1 |
| chloro | C=CCCNC(=O)C(N)Cl | C=CCCNC(=O)C([NH])Cl + [H] | 104.0 |

| substituent | molecule | product | bond dissociation enthalpy (kcal/mol) |
| --- | --- | --- | --- |
| hydroxy | NC(=O)CCCCO | NC(=O)[CH]CCCO + [H] | 93.0 |
| carboxy | NC(=O)CCCCC(=O)O | NC(=O)[CH]CCCC(=O)O + [H] | 93.7 |
| ethyl | CCCCCCC(N)=O | CCCCC[CH]C(N)=O + [H] | 93.9 |
| formyl | NC(=O)CCCCC=O | NC(=O)[CH]CCCC=O + [H] | 94.0 |
| nitro | NC(=O)CCCC[N+](=O)[O-] | NC(=O)[CH]CCC[N+](=O)[O-] + [H] | 94.2 |
| H | CCCCC(N)=O | CCC[CH]C(N)=O + [H] | 94.2 |
| isopropyl | CC(C)CCCCC(N)=O | CC(C)CCC[CH]C(N)=O + [H] | 94.2 |
| methoxycarbonyl | COC(=O)CCCCC(N)=O | COC(=O)CCC[CH]C(N)=O + [H] | 94.6 |
| chloro | NC(=O)CCCCCl | NC(=O)[CH]CCCCl + [H] | 94.7 |
| dimethylamino | CN(C)CCCCC(N)=O | CN(C)CCC[CH]C(N)=O + [H] | 95.1 |
| carbamoyl | NC(=O)CCCCC(N)=O | NC(=O)[CH]CCCC(N)=O + [H] | 96.5 |
| acetoxy | CC(=O)OCCCCC(N)=O | CC(=O)OCCC[CH]C(N)=O + [H] | 96.9 |

### Deprotonation enthalpy

| substituent | molecule | product | deprotonation enthalpy (kcal/mol) |
| --- | --- | --- | --- |
| nitro | C=COC(C=C)[N+](=O)[O-] | C=CO[C-](C=C)[N+](=O)[O-] | 341.1 |
| formyl | C=COC(C=C)C=O | C=CO[C-](C=C)C=O | 344.6 |
| carboxy | C=COC(C=C)C(=O)O | C=CO[C-](C=C)C(=O)O | 348.2 |
| acetyl | C=COC(C=C)C(C)=O | C=CO[C-](C=C)C(C)=O | 348.8 |
| cyano | C=COC(C#N)C=C | C=CO[C-](C#N)C=C | 350.0 |
| methylsulfonyl | C=COC(C=C)S(C)(=O)=O | C=CO[C-](C=C)S(C)(=O)=O | 350.6 |
| methoxycarbonyl | C=COC(C=C)C(=O)OC | C=CO[C-](C=C)C(=O)OC | 350.9 |
| carbamoyl | C=COC(C=C)C(N)=O | C=CO[C-](C=C)C(N)=O | 354.1 |